**Electron affinities of radicals, computed (isolated molecules, 298.15 K, from a machine-learned potential, ±0.5 kcal/mol)**

| radical | anion | electron affinity (kcal/mol) |
| --- | --- | --- |
| CC(C)(C)C1[N]C1[N+](=O)[O-] | CC(C)(C)C1[N-]C1[N+](=O)[O-] | 53.2 |